**Conformers (computed, gas phase, atoms numbered as in the SMILES, hydrogens last, ±0.4 kJ/mol)**

CS(=O)(=O)c1csc(CO)n1:

| conformer | shape | relative energy (kJ/mol) |
| --- | --- | --- |
| 1 | C1-S2-C5-C6 122°; S7-C8-C9-O10 -165°; C8-C9-O10-H18 -27°; hydrogen bond O10-H···N11 2.18 Å | 0.00 |
| 2 | C1-S2-C5-C6 -123°; S7-C8-C9-O10 -134°; C8-C9-O10-H18 -41° | 1.62 |
| 3 | C1-S2-C5-C6 -124°; S7-C8-C9-O10 -5°; C8-C9-O10-H18 177° | 1.66 |

N=C(CCF)OCCc1ccccc1:

| conformer | shape | relative energy (kJ/mol) |
| --- | --- | --- |
| 1 | N1-C2-C3-C4 -111°; C2-C3-C4-F5 67°; N1-C2-O6-C7 2°; C2-O6-C7-C8 78°; O6-C7-C8-C9 54° | 0.00 |
| 2 | N1-C2-C3-C4 -116°; C2-C3-C4-F5 -178°; N1-C2-O6-C7 3°; C2-O6-C7-C8 174°; O6-C7-C8-C9 -63° | 4.31 |
| 3 | N1-C2-C3-C4 114°; C2-C3-C4-F5 -180°; N1-C2-O6-C7 -4°; C2-O6-C7-C8 -166°; O6-C7-C8-C9 61° | 4.39 |
| 4 | N1-C2-C3-C4 111°; C2-C3-C4-F5 180°; N1-C2-O6-C7 -1°; C2-O6-C7-C8 -77°; O6-C7-C8-C9 -50° | 4.87 |
| 5 | N1-C2-C3-C4 -61°; C2-C3-C4-F5 68°; N1-C2-O6-C7 0°; C2-O6-C7-C8 82°; O6-C7-C8-C9 180° | 7.36 |

NS(=O)(=O)c1cccc(OC2CCCC2)n1:

| conformer | shape | relative energy (kJ/mol) |
| --- | --- | --- |
| 1 | H17-N1-S2-O3 46°; N1-S2-C5-C6 131°; C8-C9-O10-C11 178°; C9-O10-C11-C12 173° | 0.00 |
| 2 | H17-N1-S2-O3 -6°; N1-S2-C5-C6 121°; C8-C9-O10-C11 180°; C9-O10-C11-C12 78° | 7.70 |
| 3 | H17-N1-S2-O3 -3°; N1-S2-C5-C6 122°; C8-C9-O10-C11 -180°; C9-O10-C11-C12 78° | 7.85 |
| 4 | H17-N1-S2-O3 -130°; N1-S2-C5-C6 0°; C8-C9-O10-C11 -179°; C9-O10-C11-C12 74° | 11.33 |
| 5 | H17-N1-S2-O3 129°; N1-S2-C5-C6 120°; C8-C9-O10-C11 -179°; C9-O10-C11-C12 65° | 13.72 |

C#Cc1cncc(N(C)[C@@H]2C[C@H]3C[C@H]4SCC[C@@]34C2)c1N:

| conformer | shape | relative energy (kJ/mol) |
| --- | --- | --- |
| 1 | C6-C7-N8-C9 97°; C7-N8-C10-C11 -56°; C7-C20-N21-H41 -163° | 0.00 |
| 2 | C6-C7-N8-C9 -87°; C7-N8-C10-C11 164°; C7-C20-N21-H41 20° | 1.43 |
| 3 | C6-C7-N8-C9 -60°; C7-N8-C10-C11 163°; C7-C20-N21-H41 -164° | 2.62 |
| 4 | C6-C7-N8-C9 61°; C7-N8-C10-C11 -57°; C7-C20-N21-H41 15° | 2.77 |
| 5 | C6-C7-N8-C9 52°; C7-N8-C10-C11 67°; C7-C20-N21-H41 16° | 4.04 |

C[C@@]1(NC(=O)Nc2nc(Br)ncc2Cl)CCCCN1:

| conformer | shape | relative energy (kJ/mol) |
| --- | --- | --- |
| 1 | C1-C2-N3-C4 64°; C2-N3-C4-O5 3°; N3-C4-N6-C7 -2°; C4-N6-C7-N8 2°; C1 on C2 equatorial; N3 on C2 axial; hydrogen bond N3-H···N8 1.95 Å | 0.00 |
| 2 | C1-C2-N3-C4 67°; C2-N3-C4-O5 3°; N3-C4-N6-C7 -1°; C4-N6-C7-N8 0°; hydrogen bond N3-H···N8 1.97 Å | 17.28 |
| 3 | C1-C2-N3-C4 68°; C2-N3-C4-O5 -4°; N3-C4-N6-C7 -6°; C4-N6-C7-N8 3°; hydrogen bond N3-H···N8 1.92 Å | 20.28 |
| 4 | C1-C2-N3-C4 178°; C2-N3-C4-O5 2°; N3-C4-N6-C7 0°; C4-N6-C7-N8 0°; hydrogen bond N3-H···N8 1.92 Å | 23.69 |

C=C=CCC=O:

| conformer | shape | relative energy (kJ/mol) |
| --- | --- | --- |
| 1 | C2-C3-C4-C5 133°; C3-C4-C5-O6 3° | 0.00 |
| 2 | C2-C3-C4-C5 106°; C3-C4-C5-O6 119° | 0.41 |
| 3 | C2-C3-C4-C5 -115°; C3-C4-C5-O6 134° | 2.63 |
| 4 | C2-C3-C4-C5 -16°; C3-C4-C5-O6 130° | 2.71 |